Reaction enthalpies from bond strengths, calculated (gas phase, 298.15 K, bond dissociation enthalpies in kJ/mol, from a machine-learned potential, ±1.9 kJ/mol):

C=C[SiH2]CC#CC + hydrogen sulfide (S) → CC#CC[SiH2]S + ethylene (C=C): ΔH -54.3 kJ/mol
  broken: Si-C in C=C[SiH2]CC#CC 411.6, S-H in hydrogen sulfide (S) 380.5
  formed: Si-S in CC#CC[SiH2]S 384.3, C-H in ethylene (C=C) 462.1